# Computed electron affinities of radicals (gas phase, 298.15 K, ±1.8 kJ/mol)

radical: anion, electron affinity (kJ/mol)
[CH2]C(=O)C=[N+](C)[O-]: [CH2-]C(=O)C=[N+](C)[O-], 237.2